**Bonds broken and formed, computed (isolated molecules, 298.15 K, bond dissociation enthalpies in kcal/mol, from a machine-learned potential, ±0.5 kcal/mol)**

CN(C)CN=CCCO + CCl -> CCC=NCN(C)C + OCCl: ΔH 0.2 kcal/mol
  broken: C-C in CN(C)CN=CCCO 78.9, C-Cl in CCl 83.6
  formed: C-C in CCC=NCN(C)C 79.1, C-Cl in OCCl 83.2

CN=CC(C)C + [H][H] -> CC(C)C=N + C: ΔH -16.1 kcal/mol
  broken: N-C in CN=CC(C)C 73.9, H-H in [H][H] 104.1
  formed: N-H in CC(C)C=N 89.4, C-H in C 104.7